## Computed enthalpies of isomers (gas phase, 298.15 K)

### C9H15NO2 (±0.9 kJ/mol)

isomer	ΔH relative to the lowest isomer listed (kJ/mol)
CC(=O)CCC(=O)/C=C\N(C)C	19.4
CC(=O)CCC(=O)/C=C/N(C)C	0.0

### C8H8O4 (±0.9 kJ/mol)

isomer	ΔH relative to the lowest isomer listed (kJ/mol)
C=C/C=C(\C(=O)C(=O)O)[C@H]1CO1	5.7
C=C/C=C(/C(=O)C(=O)O)[C@H]1CO1	0.0

### C12H10N2O4 (±1.2 kJ/mol)

isomer	ΔH relative to the lowest isomer listed (kJ/mol)
O=[N+]([O-])/C=C/C=C\C=C/c1ccc([N+](=O)[O-])cc1	17.9
O=[N+]([O-])/C=C/C=C/C=C\c1ccc([N+](=O)[O-])cc1	11.1
O=[N+]([O-])/C=C/C=C\C=C\c1ccc([N+](=O)[O-])cc1	6.3
O=[N+]([O-])/C=C/C=C/C=C/c1ccc([N+](=O)[O-])cc1	0.0

### C10H15N3 (±2 kJ/mol)

isomer	ΔH relative to the lowest isomer listed (kJ/mol)
CN(C)[N@]1C[C@H]1c1ccc(N)cc1	223.1
CN(C)/C=C(\NN)c1ccccc1	203.0
c1ncnc(CCCC2CCC2)n1	96.4
CN(C)c1nccc(C2CCC2)n1	93.2
C[C@H](c1ncn[nH]1)[C@@H]1[C@H]2CCC[C@H]21	91.5
CN(C)C/N=C/c1ccc(N)cc1	90.7
CN(/C=C/c1ccc(N)cc1)CN	79.3
CN(C)/C=N/Cc1ccc(N)cc1	73.2
C/N=C(/CN)Cc1ccc(N)cc1	65.9
C[C@H]1Cc2ncc(N(C)C)cc2N1	65.3
C/N=C(/CCN)c1ccc(N)cc1	60.3
c1nc2c([nH]1)[C@H]1CCCC[C@@H]1NC2	0.0

### C10H11N3O2 (±3 kJ/mol)

isomer	ΔH relative to the lowest isomer listed (kJ/mol)
N#C[C@](N)(Cc1ccc(N)cc1)C(=O)O	6.1
N#C[C@](O)(Cc1ccc(N)cc1)C(N)=O	0.0

### C6H11NO2S (±1.9 kJ/mol)

isomer	ΔH relative to the lowest isomer listed (kJ/mol)
C#CCS(=O)(=O)NCCC	236.4
C#CCNS(=O)(=O)CCC	233.8
C=CCNS(=O)(=O)CC=C	186.0
CC(=O)CSCNC(C)=O	0.0

### C15H30NP (±3 kJ/mol)

isomer	ΔH relative to the lowest isomer listed (kJ/mol)
CN(C)[C@H]1C[C@H]2C[C@@](P(C)C)(C(C)(C)C)C[C@H]21	130.2
CP(C)CN[C@]12CCC[C@H]1[C@H](C(C)(C)C)CC2	0.0

### C14H15F3O (±1.2 kJ/mol)

isomer	ΔH relative to the lowest isomer listed (kJ/mol)
C=C(CC)CO/C=C/c1ccc(C(F)(F)F)cc1	3.0
C=C(CC)CO/C=C\c1ccc(C(F)(F)F)cc1	0.0